Conformers of CN(/C=N\c1cnc2cnccc2n1)N[C@H]1CSS[C@@H]1[N+](=O)[O-] (computed, isolated molecules, atoms numbered as in the SMILES, hydrogens last, from a machine-learned potential, ±0.004 eV)

conformer,shape,energy above the lowest (eV)
1,C1-N2-C3-N4 -173°; C3-N4-C5-C6 -158°; C1-N2-N15-C16 -115°; N2-N15-C16-C17 65°; S19-C20-N21-O22 88°; hydrogen bond N15-H···N14 1.87 Å,0.000
2,C1-N2-C3-N4 -174°; C3-N4-C5-C6 -160°; C1-N2-N15-C16 -90°; N2-N15-C16-C17 170°; S19-C20-N21-O22 139°; hydrogen bond N15-H···N14 1.87 Å,0.005
3,C1-N2-C3-N4 11°; C3-N4-C5-C6 -148°; C1-N2-N15-C16 -62°; N2-N15-C16-C17 -171°; S19-C20-N21-O22 155°,0.141
4,C1-N2-C3-N4 12°; C3-N4-C5-C6 -145°; C1-N2-N15-C16 -60°; N2-N15-C16-C17 -175°; S19-C20-N21-O22 -110°,0.172